Computed reaction enthalpies from bond strengths (gas phase, 298.15 K, bond dissociation enthalpies in kcal/mol, from a machine-learned potential, ±0.5 kcal/mol)

CSc1cscc1CO + Cl → CSc1cscc1Cl + CO; broken C-C in CSc1cscc1CO 103.8, Cl-H in Cl 103.0; formed C-Cl in CSc1cscc1Cl 98.5, C-H in CO 96.0; ΔH 206.8 - 194.5 = 12.3 kcal/mol